**Computed electron affinities of radicals (isolated molecules, 298.15 K, machine-learned potential, ±0.6 kcal/mol)**

radical,anion,electron affinity (kcal/mol)
COC(=O)[CH]C=Cc1cccc(C(F)(F)F)c1,COC(=O)[CH-]C=Cc1cccc(C(F)(F)F)c1,51.4
COC(=O)[CH]C=Cc1cccc(C2CC2)c1,COC(=O)[CH-]C=Cc1cccc(C2CC2)c1,44.1
COC(=O)[CH]C=Cc1cccc(C=O)c1,COC(=O)[CH-]C=Cc1cccc(C=O)c1,51.2
COC(=O)[CH]C=Cc1cccc(Cl)c1,COC(=O)[CH-]C=Cc1cccc(Cl)c1,49.0